## Computed conformers of C#C[C@@H]1CCOC[C@H]1OC (isolated molecules, atoms numbered as in the SMILES, hydrogens last, ±0.4 kJ/mol)

conformer: shape | ΔE (kJ/mol)
1: C7-C8-O9-C10 -64°; C2 on C3 axial; O9 on C8 axial | 0.00
2: C7-C8-O9-C10 -86°; C2 on C3 equatorial; O9 on C8 equatorial | 0.50
3: C7-C8-O9-C10 -157°; C2 on C3 axial; O9 on C8 axial | 2.73
4: C7-C8-O9-C10 77°; C2 on C3 equatorial; O9 on C8 equatorial | 9.30
5: C7-C8-O9-C10 59°; C2 on C3 axial; O9 on C8 axial | 16.51